# Calculated bond dissociation enthalpies (isolated molecules, 298.15 K, ±0.02 eV)

## N#CN1CC(F)CC1=O

{"bond": "C-N", "radicals_formed": "[C]#N + O=C1CC(F)C[N]1", "bond_dissociation_enthalpy_ev": 5.023}
{"bond": "C-F", "radicals_formed": "N#CN1C[CH]CC1=O + fluorine atom, [F]", "bond_dissociation_enthalpy_ev": 4.829}
{"bond": "C-H", "radicals_formed": "N#CN1C[C](F)CC1=O + hydrogen atom, [H]", "bond_dissociation_enthalpy_ev": 4.367}
{"bond": "C-H", "radicals_formed": "N#CN1CC(F)[CH]C1=O + hydrogen atom, [H]", "bond_dissociation_enthalpy_ev": 4.246}
{"bond": "C-H", "radicals_formed": "N#CN1[CH]C(F)CC1=O + hydrogen atom, [H]", "bond_dissociation_enthalpy_ev": 4.141}

## N#CN1CC(S)CC1=O

{"bond": "C-N", "radicals_formed": "[C]#N + O=C1CC(S)C[N]1", "bond_dissociation_enthalpy_ev": 5.030}
{"bond": "C-H", "radicals_formed": "N#CN1[CH]C(S)CC1=O + hydrogen atom, [H]", "bond_dissociation_enthalpy_ev": 4.095}
{"bond": "C-H", "radicals_formed": "N#CN1CC(S)[CH]C1=O + hydrogen atom, [H]", "bond_dissociation_enthalpy_ev": 4.080}
{"bond": "C-H", "radicals_formed": "N#CN1C[C](S)CC1=O + hydrogen atom, [H]", "bond_dissociation_enthalpy_ev": 4.014}
{"bond": "S-H", "radicals_formed": "N#CN1CC([S])CC1=O + hydrogen atom, [H]", "bond_dissociation_enthalpy_ev": 3.816}
{"bond": "C-S", "radicals_formed": "N#CN1C[CH]CC1=O + sulfanyl radical, [SH]", "bond_dissociation_enthalpy_ev": 3.104}

## N#CN1CCCC1=O

{"bond": "C-N", "radicals_formed": "[C]#N + O=C1CCC[N]1", "bond_dissociation_enthalpy_ev": 5.055}
{"bond": "C-H", "radicals_formed": "N#CN1C[CH]CC1=O + hydrogen atom, [H]", "bond_dissociation_enthalpy_ev": 4.273}
{"bond": "C-H", "radicals_formed": "N#CN1[CH]CCC1=O + hydrogen atom, [H]", "bond_dissociation_enthalpy_ev": 4.152}
{"bond": "C-H", "radicals_formed": "N#CN1CC[CH]C1=O + hydrogen atom, [H]", "bond_dissociation_enthalpy_ev": 4.109}

## NC(=O)N1CCCC1=O

{"bond": "N-H", "radicals_formed": "[NH]C(=O)N1CCCC1=O + hydrogen atom, [H]", "bond_dissociation_enthalpy_ev": 5.015}
{"bond": "C-N", "radicals_formed": "amino radical, [NH2] + O=[C]N1CCCC1=O", "bond_dissociation_enthalpy_ev": 4.574}
{"bond": "C-N", "radicals_formed": "N[C]=O + O=C1CCC[N]1", "bond_dissociation_enthalpy_ev": 4.500}
{"bond": "C-H", "radicals_formed": "NC(=O)N1C[CH]CC1=O + hydrogen atom, [H]", "bond_dissociation_enthalpy_ev": 4.257}
{"bond": "C-H", "radicals_formed": "NC(=O)N1[CH]CCC1=O + hydrogen atom, [H]", "bond_dissociation_enthalpy_ev": 4.133}
{"bond": "C-H", "radicals_formed": "NC(=O)N1CC[CH]C1=O + hydrogen atom, [H]", "bond_dissociation_enthalpy_ev": 4.085}

## NC1CC(=O)N(S)C1

{"bond": "N-H", "radicals_formed": "[NH]C1CC(=O)N(S)C1 + hydrogen atom, [H]", "bond_dissociation_enthalpy_ev": 4.361}
{"bond": "C-H", "radicals_formed": "NC1[CH]C(=O)N(S)C1 + hydrogen atom, [H]", "bond_dissociation_enthalpy_ev": 4.147}
{"bond": "C-H", "radicals_formed": "NC1[CH]N(S)C(=O)C1 + hydrogen atom, [H]", "bond_dissociation_enthalpy_ev": 4.093}
{"bond": "C-H", "radicals_formed": "N[C]1CC(=O)N(S)C1 + hydrogen atom, [H]", "bond_dissociation_enthalpy_ev": 4.021}
{"bond": "C-N", "radicals_formed": "amino radical, [NH2] + O=C1C[CH]CN1S", "bond_dissociation_enthalpy_ev": 3.681}
{"bond": "S-H", "radicals_formed": "NC1CC(=O)N([S])C1 + hydrogen atom, [H]", "bond_dissociation_enthalpy_ev": 3.224}
{"bond": "N-S", "radicals_formed": "NC1C[N]C(=O)C1 + sulfanyl radical, [SH]", "bond_dissociation_enthalpy_ev": 3.064}

## NCC1CC(=O)N(F)C1

{"bond": "N-H", "radicals_formed": "[NH]CC1CC(=O)N(F)C1 + hydrogen atom, [H]", "bond_dissociation_enthalpy_ev": 4.333}
{"bond": "C-H", "radicals_formed": "NC[C]1CC(=O)N(F)C1 + hydrogen atom, [H]", "bond_dissociation_enthalpy_ev": 4.238}
{"bond": "C-H", "radicals_formed": "NCC1[CH]N(F)C(=O)C1 + hydrogen atom, [H]", "bond_dissociation_enthalpy_ev": 4.169}
{"bond": "C-H", "radicals_formed": "NCC1[CH]C(=O)N(F)C1 + hydrogen atom, [H]", "bond_dissociation_enthalpy_ev": 4.118}
{"bond": "C-H", "radicals_formed": "N[CH]C1CC(=O)N(F)C1 + hydrogen atom, [H]", "bond_dissociation_enthalpy_ev": 3.992}
{"bond": "C-N", "radicals_formed": "amino radical, [NH2] + [CH2]C1CC(=O)N(F)C1", "bond_dissociation_enthalpy_ev": 3.750}
{"bond": "C-C", "radicals_formed": "[CH2]N + O=C1C[CH]CN1F", "bond_dissociation_enthalpy_ev": 3.569}
{"bond": "F-N", "radicals_formed": "NCC1C[N]C(=O)C1 + fluorine atom, [F]", "bond_dissociation_enthalpy_ev": 3.053}